# Bond dissociation enthalpy by substituent (computed, isolated molecules, 298.15 K, from a machine-learned potential, ±0.5 kcal/mol)

{"substituent": "dimethylamino", "molecule": "CN(C)c1ccc(C2CC2)cc1", "product": "CN(C)c1[c]cc(C2CC2)cc1 + [H]", "bond_dissociation_enthalpy_kcal_per_mol": 111.0}
{"substituent": "tert-butyl", "molecule": "CC(C)(C)c1ccc(C2CC2)cc1", "product": "CC(C)(C)c1[c]cc(C2CC2)cc1 + [H]", "bond_dissociation_enthalpy_kcal_per_mol": 111.2}
{"substituent": "dimethylphosphino", "molecule": "CP(C)c1ccc(C2CC2)cc1", "product": "CP(C)c1[c]cc(C2CC2)cc1 + [H]", "bond_dissociation_enthalpy_kcal_per_mol": 111.2}
{"substituent": "methylthio", "molecule": "CSc1ccc(C2CC2)cc1", "product": "CSc1[c]cc(C2CC2)cc1 + [H]", "bond_dissociation_enthalpy_kcal_per_mol": 111.3}
{"substituent": "cyclopropyl", "molecule": "c1cc(C2CC2)ccc1C1CC1", "product": "[c]1cc(C2CC2)ccc1C1CC1 + [H]", "bond_dissociation_enthalpy_kcal_per_mol": 111.8}
{"substituent": "phenyl", "molecule": "c1ccc(-c2ccc(C3CC3)cc2)cc1", "product": "[c]1cc(C2CC2)ccc1-c1ccccc1 + [H]", "bond_dissociation_enthalpy_kcal_per_mol": 112.3}
{"substituent": "vinyl", "molecule": "C=Cc1ccc(C2CC2)cc1", "product": "C=Cc1[c]cc(C2CC2)cc1 + [H]", "bond_dissociation_enthalpy_kcal_per_mol": 112.7}
{"substituent": "hydroxy", "molecule": "Oc1ccc(C2CC2)cc1", "product": "Oc1[c]cc(C2CC2)cc1 + [H]", "bond_dissociation_enthalpy_kcal_per_mol": 113.1}
{"substituent": "hydroxymethyl", "molecule": "OCc1ccc(C2CC2)cc1", "product": "OCc1[c]cc(C2CC2)cc1 + [H]", "bond_dissociation_enthalpy_kcal_per_mol": 113.1}
{"substituent": "acetoxy", "molecule": "CC(=O)Oc1ccc(C2CC2)cc1", "product": "CC(=O)Oc1[c]cc(C2CC2)cc1 + [H]", "bond_dissociation_enthalpy_kcal_per_mol": 113.7}
{"substituent": "trifluoromethyl", "molecule": "FC(F)(F)c1ccc(C2CC2)cc1", "product": "FC(F)(F)c1[c]cc(C2CC2)cc1 + [H]", "bond_dissociation_enthalpy_kcal_per_mol": 113.9}
{"substituent": "fluoro", "molecule": "Fc1ccc(C2CC2)cc1", "product": "Fc1[c]cc(C2CC2)cc1 + [H]", "bond_dissociation_enthalpy_kcal_per_mol": 114.9}

{"substituent": "vinyl", "molecule": "C=Cc1coc(CO)n1", "product": "C=Cc1[c]oc(CO)n1 + [H]", "bond_dissociation_enthalpy_kcal_per_mol": 121.6}
{"substituent": "methyl", "molecule": "Cc1coc(CO)n1", "product": "Cc1[c]oc(CO)n1 + [H]", "bond_dissociation_enthalpy_kcal_per_mol": 121.7}
{"substituent": "isopropyl", "molecule": "CC(C)c1coc(CO)n1", "product": "CC(C)c1[c]oc(CO)n1 + [H]", "bond_dissociation_enthalpy_kcal_per_mol": 121.7}
{"substituent": "H", "molecule": "OCc1ncco1", "product": "OCc1nc[c]o1 + [H]", "bond_dissociation_enthalpy_kcal_per_mol": 121.7}
{"substituent": "hydroxymethyl", "molecule": "OCc1coc(CO)n1", "product": "OCc1[c]oc(CO)n1 + [H]", "bond_dissociation_enthalpy_kcal_per_mol": 122.0}
{"substituent": "methylthio", "molecule": "CSc1coc(CO)n1", "product": "CSc1[c]oc(CO)n1 + [H]", "bond_dissociation_enthalpy_kcal_per_mol": 122.6}
{"substituent": "carboxy", "molecule": "O=C(O)c1coc(CO)n1", "product": "O=C(O)c1[c]oc(CO)n1 + [H]", "bond_dissociation_enthalpy_kcal_per_mol": 122.8}
{"substituent": "cyano", "molecule": "N#Cc1coc(CO)n1", "product": "N#Cc1[c]oc(CO)n1 + [H]", "bond_dissociation_enthalpy_kcal_per_mol": 123.0}
{"substituent": "trifluoromethyl", "molecule": "OCc1nc(C(F)(F)F)co1", "product": "OCc1nc(C(F)(F)F)[c]o1 + [H]", "bond_dissociation_enthalpy_kcal_per_mol": 123.1}
{"substituent": "carbamoyl", "molecule": "NC(=O)c1coc(CO)n1", "product": "NC(=O)c1[c]oc(CO)n1 + [H]", "bond_dissociation_enthalpy_kcal_per_mol": 123.3}
{"substituent": "hydroxy", "molecule": "OCc1nc(O)co1", "product": "OCc1nc(O)[c]o1 + [H]", "bond_dissociation_enthalpy_kcal_per_mol": 123.8}
{"substituent": "nitro", "molecule": "O=[N+]([O-])c1coc(CO)n1", "product": "O=[N+]([O-])c1[c]oc(CO)n1 + [H]", "bond_dissociation_enthalpy_kcal_per_mol": 124.1}

{"substituent": "cyclopropyl", "molecule": "Brc1cnc(C2CC2)cn1", "product": "Brc1cnc(C2CC2)[c]n1 + [H]", "bond_dissociation_enthalpy_kcal_per_mol": 106.0}
{"substituent": "aminomethyl", "molecule": "NCc1cnc(Br)cn1", "product": "NCc1[c]nc(Br)cn1 + [H]", "bond_dissociation_enthalpy_kcal_per_mol": 107.4}
{"substituent": "methylthio", "molecule": "CSc1cnc(Br)cn1", "product": "CSc1[c]nc(Br)cn1 + [H]", "bond_dissociation_enthalpy_kcal_per_mol": 108.0}
{"substituent": "ethyl", "molecule": "CCc1cnc(Br)cn1", "product": "CCc1[c]nc(Br)cn1 + [H]", "bond_dissociation_enthalpy_kcal_per_mol": 108.0}
{"substituent": "isopropyl", "molecule": "CC(C)c1cnc(Br)cn1", "product": "CC(C)c1[c]nc(Br)cn1 + [H]", "bond_dissociation_enthalpy_kcal_per_mol": 108.1}
{"substituent": "methoxy", "molecule": "COc1cnc(Br)cn1", "product": "COc1[c]nc(Br)cn1 + [H]", "bond_dissociation_enthalpy_kcal_per_mol": 108.6}
{"substituent": "trifluoromethyl", "molecule": "FC(F)(F)c1cnc(Br)cn1", "product": "FC(F)(F)c1[c]nc(Br)cn1 + [H]", "bond_dissociation_enthalpy_kcal_per_mol": 109.7}
{"substituent": "cyano", "molecule": "N#Cc1cnc(Br)cn1", "product": "N#Cc1[c]nc(Br)cn1 + [H]", "bond_dissociation_enthalpy_kcal_per_mol": 109.7}
{"substituent": "acetamido", "molecule": "CC(=O)Nc1cnc(Br)cn1", "product": "CC(=O)Nc1[c]nc(Br)cn1 + [H]", "bond_dissociation_enthalpy_kcal_per_mol": 109.8}
{"substituent": "acetyl", "molecule": "CC(=O)c1cnc(Br)cn1", "product": "CC(=O)c1[c]nc(Br)cn1 + [H]", "bond_dissociation_enthalpy_kcal_per_mol": 110.1}
{"substituent": "nitro", "molecule": "O=[N+]([O-])c1cnc(Br)cn1", "product": "O=[N+]([O-])c1[c]nc(Br)cn1 + [H]", "bond_dissociation_enthalpy_kcal_per_mol": 110.5}
{"substituent": "carbamoyl", "molecule": "NC(=O)c1cnc(Br)cn1", "product": "NC(=O)c1[c]nc(Br)cn1 + [H]", "bond_dissociation_enthalpy_kcal_per_mol": 110.8}